# Bonds broken and formed (computed, isolated molecules, 298.15 K, bond dissociation enthalpies in kcal/mol, from a machine-learned potential, ±0.6 kcal/mol)

CSC1CCC(C(N)=O)CC1Cc1ccccc1 + OO -> CSC1CCC(C(N)=O)CC1O + OCc1ccccc1
Broken: C-C in CSC1CCC(C(N)=O)CC1Cc1ccccc1 76.6, O-O in OO 50.1
Formed: C-O in CSC1CCC(C(N)=O)CC1O 97.8, C-O in OCc1ccccc1 81.3
ΔH = 126.7 - 179.1 = -52.4 kcal/mol

C=CCC(=O)c1cccc(N)c1 + S -> C=CS + CC(=O)c1cccc(N)c1
Broken: C-C in C=CCC(=O)c1cccc(N)c1 94.4, S-H in S 90.9
Formed: C-S in C=CS 86.2, C-H in CC(=O)c1cccc(N)c1 96.6
ΔH = 185.3 - 182.8 = 2.5 kcal/mol

C=C(C)C(=O)C(=O)C(C)(C)C + ClCl -> CC(C)(C)C(=O)Cl + C=C(C)C(=O)Cl
Broken: C-C in C=C(C)C(=O)C(=O)C(C)(C)C 70.5, Cl-Cl in ClCl 57.8
Formed: C-Cl in CC(C)(C)C(=O)Cl 84.0, C-Cl in C=C(C)C(=O)Cl 83.4
ΔH = 128.3 - 167.4 = -39.1 kcal/mol